Calculated proton affinities of NS(=O)(=O)CF (isolated molecules, 298.15 K, machine-learned potential, ±1.8 kJ/mol)

| ion formed | atom | proton affinity (kJ/mol) |
| --- | --- | --- |
| NS(=O)(=[OH+])CF | O | 760.6 |